Enthalpies of isomers (calculated, isolated molecules, 298.15 K)

**C11H16N6O5S (±4 kJ/mol)**

| isomer | enthalpy above the lowest of these (kJ/mol) |
| --- | --- |
| CN[C@]1(C(=O)n2cnnn2)S[C@H](O)[C@H](C(N)=O)C[C@@H]1C(=O)OC | 0 |
| CNc1cn[nH]c1NC(=O)Cc1noc(O[C@H](C)S(C)(=O)=O)n1 | 104 |

**C10H13FN2OS (±1 kJ/mol)**

| isomer | enthalpy above the lowest of these (kJ/mol) |
| --- | --- |
| C=C[C@H]1CCC[C@@](F)(Cc2ncsn2)O1 | 0 |
| C=C[C@H]1CCC[C@](F)(Cc2ncsn2)O1 | 18 |